Reaction enthalpies from bond strengths, computed (isolated molecules, 298.15 K, bond dissociation enthalpies in kcal/mol, ±0.6 kcal/mol):

CSc1ccc2cccc(Cl)c2c1 + hydrogen ([H][H]) → hydrogen chloride (Cl) + CSc1ccc2ccccc2c1; broken Cl-C in CSc1ccc2cccc(Cl)c2c1 97.6, H-H in hydrogen ([H][H]) 104.1; formed Cl-H in hydrogen chloride (Cl) 103.0, C-H in CSc1ccc2ccccc2c1 111.8; ΔH 201.7 - 214.8 = -13.1 kcal/mol